Calculated conformers of CN/C=C/c1cnccn1 (isolated molecules, atoms numbered as in the SMILES, hydrogens last, ±0.1 kcal/mol)

conformer: shape | energy above the lowest (kcal/mol)
- 1: C1-N2-C3-C4 -8°; C3-C4-C5-C6 180° | 0.00
- 2: C1-N2-C3-C4 -9°; C3-C4-C5-C6 17° | 1.82
- 3: C1-N2-C3-C4 157°; C3-C4-C5-C6 180° | 1.94
- 4: C1-N2-C3-C4 151°; C3-C4-C5-C6 -13° | 3.57